Geometry (computed, gas phase, Å, at the energy minimum)

26
C8H14O3S
H -0.6579 -2.1511 3.2553
C -1.9555 -1.1599 1.9085
H -0.5593 2.9716 0.5558
O 0.3319 0.3826 -2.3052
C 2.0396 -2.0821 -0.5194
H 0.7787 1.5624 1.8908
H -2.1481 2.2274 -1.0330
H 1.1791 0.5835 -1.8681
C -0.5170 1.9232 0.2832
C 0.2488 1.1368 1.0465
H -0.1135 -0.7141 0.0012
O 0.4634 -1.1072 1.9639
C -1.3200 1.5258 -0.9198
O 2.5669 0.4920 -0.7738
H -2.8345 -1.5725 2.3766
C -0.7664 -1.4961 2.4035
S 2.2829 -0.5049 0.2983
C -0.5184 1.5033 -2.2253
H 1.6144 -2.7802 0.1992
H -2.0869 -0.4839 1.0802
H 3.0141 -2.4285 -0.8524
C 0.5075 -0.3027 0.7984
H 0.0444 2.4338 -2.3378
H -1.7540 0.5316 -0.7994
H 1.3759 -1.9232 -1.3679
H -1.2162 1.4323 -3.0594
SMILES: C=CO[C@@H](/C=C\CCO)[S@@](C)=O

23
C6H13ClO3
O 0.2988 -0.9544 1.2048
C -0.7259 -0.1740 0.6731
H 0.1087 1.6904 1.2989
H 1.1192 -0.6686 0.7779
H -0.8306 -2.6552 -0.0442
H -1.5830 -2.3514 -1.6244
H 2.5629 0.0643 -2.1546
H 3.7895 0.0930 -0.8649
C -1.8895 -0.2317 1.6567
O 1.9387 0.6515 -0.2693
H 0.4019 0.8709 -1.6282
O -1.1800 -0.6798 -0.5745
C -0.2770 1.2533 0.3799
C 2.9258 0.6057 -1.2771
H 3.2150 1.6156 -1.5791
H -1.1458 1.8330 0.0657
H -2.1062 -1.2659 1.9038
C 0.7703 1.3326 -0.7088
C -1.5566 -2.0479 -0.5820
H -2.5484 -2.1961 -0.1507
H -2.7632 0.2420 1.2197
H 1.0186 2.3784 -0.9166
Cl -1.5431 0.5942 3.1938
SMILES: COCC[C@@](O)(CCl)OC

38
C17H20O
H -4.3833 -1.0847 -4.6735
H -0.4920 -2.6441 0.7800
H 0.4361 -1.6959 2.7808
C -1.1529 0.1145 -1.0532
C 2.4696 2.0069 2.8998
H -3.2578 -0.0273 -5.5596
H -2.1895 -1.6273 -4.3362
H 3.4515 1.5581 3.0604
C -0.8361 -1.6129 -2.6733
H 1.0804 -2.4389 -1.1945
H -0.3020 -2.4848 -3.0304
H -4.9028 0.5343 -5.1905
H 2.7457 -0.7274 2.4052
O -3.6689 0.5473 -3.6094
H 0.0621 0.6848 4.3553
H -0.8593 0.6008 -0.1314
C 1.8567 -0.5360 -0.6665
C -1.9123 -1.1276 -3.4211
C -0.4410 -1.0081 -1.4903
H 3.1718 0.7168 0.3670
H 2.5700 2.8541 2.2250
H 2.3303 2.4015 5.1279
H 2.2406 -0.2316 -1.6330
H 0.9799 3.0060 4.1527
C -2.2216 0.6079 -1.7765
C 2.3704 -0.0096 0.4455
C 1.7305 2.2223 4.2389
C 0.7326 -1.5339 -0.6832
C 1.4283 0.9174 2.5552
C 1.8951 -0.3397 1.8274
C -4.0657 -0.0516 -4.8262
C -2.6069 -0.0127 -2.9685
H -2.7760 1.4733 -1.4424
C 1.1006 0.8233 4.0629
H 1.7117 0.0540 4.5387
C 0.3009 -1.9090 0.7064
C 0.8163 -1.3792 1.8160
H 0.5873 1.3591 2.0145
SMILES: COc1ccc([C@H]2C=C[C@@H](C3CCC3)C=C2)cc1